## Reaction enthalpies from bond strengths (calculated, gas phase, 298.15 K, bond dissociation enthalpies in kcal/mol, ±0.6 kcal/mol)

CC(C)c1cnc(N(C)C)nc1 + chlorine (ClCl) → CC(Cl)c1cnc(N(C)C)nc1 + chloromethane (CCl): ΔH -21.6 kcal/mol
  broken: C-C in CC(C)c1cnc(N(C)C)nc1 76.4, Cl-Cl in chlorine (ClCl) 57.8
  formed: C-Cl in CC(Cl)c1cnc(N(C)C)nc1 72.2, C-Cl in chloromethane (CCl) 83.6